Calculated geometry (isolated molecules, Å, at the energy minimum)

31
C11H14N2O2S2
O 0.81 -0.75 0.87
C 0.30 1.53 -0.73
C -1.30 -1.80 2.55
C -0.42 -0.02 0.93
H 1.94 1.34 -3.70
H -0.34 0.71 1.74
H 1.07 -0.03 -4.38
H -0.45 1.92 -4.11
H -3.14 -2.93 2.60
H -1.05 2.74 -1.86
H -0.97 0.58 -3.11
H 2.44 1.49 -1.02
S 0.03 -1.65 3.63
C -2.22 -2.67 3.09
C -1.46 -1.08 1.27
H -1.05 -0.01 -0.97
H 0.66 3.01 -2.22
O -2.37 -1.33 0.52
C -0.18 1.32 -3.24
C 1.63 0.78 -0.83
C 1.89 0.09 0.50
N -1.91 -3.20 4.30
C -0.09 2.24 -2.02
H 0.43 2.30 0.04
H 2.77 -0.54 0.46
H 2.04 0.86 1.27
N -0.78 0.67 -0.26
C -0.75 -2.73 4.70
H -0.29 -3.01 5.63
S 1.62 -0.46 -2.15
C 1.14 0.62 -3.51

Structure: O=C(c1cncs1)[C@@H]1N[C@@H]2CCCS[C@@H]2CO1

31
C11H14N2O2S2
H 1.33 -1.03 -2.64
H -0.25 -2.69 -3.17
H 0.53 0.47 1.51
C 0.29 3.22 1.61
C 0.49 -3.01 -2.44
O 1.31 2.84 -0.46
S 0.72 4.88 1.68
C -0.11 5.00 3.17
H 0.46 -4.07 -0.55
C 1.23 -1.79 -1.86
H 1.20 -3.65 -2.96
C 0.30 0.91 0.53
S -1.65 -2.89 -0.71
N -0.68 3.91 3.60
C 0.70 2.39 0.48
H 0.76 -1.74 0.24
H -2.70 -0.33 0.27
C -0.22 -3.81 -1.36
O -1.12 0.92 0.37
H -0.15 5.94 3.70
H -0.63 -4.73 -1.76
C -1.62 -0.41 0.35
C 0.52 -1.17 -0.66
C -0.45 2.90 2.72
H -1.30 -0.73 -1.74
C -1.01 -1.20 -0.80
H -0.87 1.92 2.91
N 1.01 0.19 -0.47
H -1.37 -0.91 1.30
H 2.24 -2.06 -1.56
H 1.03 0.72 -1.33

Structure: O=C(c1cncs1)[C@@H]1N[C@@H]2CCCS[C@H]2CO1

31
C11H14N2O2S2
C 2.21 -1.41 -1.94
C -2.05 0.17 3.07
H -0.57 2.14 1.55
H 0.84 -1.30 1.81
H -0.69 -0.50 0.04
N 1.07 0.61 0.02
H -2.93 -0.20 3.59
H 0.71 0.24 2.64
C -1.08 -0.96 2.75
H -0.78 -1.44 3.68
H -1.81 3.05 -0.36
H 2.65 -1.00 -1.05
H 2.21 -3.75 -4.15
N 2.71 -2.55 -2.50
H 1.60 1.22 0.63
C 0.16 -0.47 2.01
O -0.04 2.42 -1.09
C 2.00 -2.88 -3.54
C 0.31 0.33 -2.30
C -1.07 1.43 0.88
S -2.67 0.99 1.58
H -1.57 0.92 3.70
C 1.11 -0.88 -2.57
O -0.66 0.59 -2.98
H -1.88 1.45 -1.12
C 0.81 1.31 -1.22
C -1.29 2.10 -0.47
S 0.69 -1.85 -3.92
H 1.75 1.72 -1.58
C -0.17 0.21 0.69
H -1.59 -1.71 2.15

Structure: O=C(c1cncs1)[C@@H]1N[C@H]2CCCS[C@@H]2CO1

29
C10H14N4O
N 3.12 -2.55 0.45
N 1.48 -1.50 -0.43
C -1.48 -1.23 -0.86
H 1.02 1.59 -1.60
H -2.54 -1.20 -1.13
C 0.11 2.09 -1.26
H 1.31 3.13 0.26
N 2.71 -1.95 -0.65
C -1.00 1.05 -1.08
C 0.33 2.66 0.15
H -2.23 -0.95 1.15
C -1.32 -0.75 0.59
H -1.12 -2.25 -1.03
H 0.94 -0.98 -1.13
H -1.99 1.29 0.83
H -0.01 1.70 2.10
O -0.44 -1.67 2.59
C 1.06 -1.80 0.83
C 0.13 1.45 1.05
N -0.68 -0.27 -1.64
H 1.00 0.80 0.97
C 2.14 -2.47 1.37
C -0.24 -1.43 1.41
H -0.90 -0.33 -2.63
H -0.14 2.86 -2.00
H -0.43 3.42 0.37
H 2.24 -2.89 2.36
C -1.11 0.78 0.44
H -1.96 1.41 -1.47

Structure: O=C(c1cnn[nH]1)[C@@H]1CN[C@@H]2CCC[C@@H]21